Bond strengths, computed (isolated molecules, 298.15 K, from a machine-learned potential, ±0.7 kcal/mol)

**CP(C)c1cccc2cocc12**

{"bond": "C-P", "radicals_formed": "[CH3] (methyl radical) + C[P]c1cccc2cocc12", "bond_dissociation_enthalpy_kcal_per_mol": 70.1}
{"bond": "C-P", "radicals_formed": "C[P]C + [c]1cccc2cocc12", "bond_dissociation_enthalpy_kcal_per_mol": 86.7}
{"bond": "C-H", "radicals_formed": "[CH2]P(C)c1cccc2cocc12 + [H] (hydrogen atom)", "bond_dissociation_enthalpy_kcal_per_mol": 96.8}
{"bond": "C-H", "radicals_formed": "CP(C)c1[c]ccc2cocc12 + [H] (hydrogen atom)", "bond_dissociation_enthalpy_kcal_per_mol": 111.5}
{"bond": "C-H", "radicals_formed": "CP(C)c1c[c]cc2cocc12 + [H] (hydrogen atom)", "bond_dissociation_enthalpy_kcal_per_mol": 112.5}
{"bond": "C-H", "radicals_formed": "CP(C)c1cc[c]c2cocc12 + [H] (hydrogen atom)", "bond_dissociation_enthalpy_kcal_per_mol": 113.2}
{"bond": "C-H", "radicals_formed": "CP(C)c1cccc2co[c]c12 + [H] (hydrogen atom)", "bond_dissociation_enthalpy_kcal_per_mol": 119.0}
{"bond": "C-H", "radicals_formed": "CP(C)c1cccc2[c]occ12 + [H] (hydrogen atom)", "bond_dissociation_enthalpy_kcal_per_mol": 119.9}

**CP(C)c1ccccc1Cc1cn[nH]c1C#Cc1ccncc1**

{"bond": "C-P", "radicals_formed": "[CH3] (methyl radical) + C[P]c1ccccc1Cc1cn[nH]c1C#Cc1ccncc1", "bond_dissociation_enthalpy_kcal_per_mol": 71.1}
{"bond": "C-H", "radicals_formed": "CP(C)c1ccccc1[CH]c1cn[nH]c1C#Cc1ccncc1 + [H] (hydrogen atom)", "bond_dissociation_enthalpy_kcal_per_mol": 82.7}
{"bond": "C-P", "radicals_formed": "C[P]C + C(#Cc1[nH]ncc1Cc1[c]cccc1)c1ccncc1", "bond_dissociation_enthalpy_kcal_per_mol": 85.6}
{"bond": "C-C", "radicals_formed": "CP(C)c1[c]cccc1 + [CH2]c1cn[nH]c1C#Cc1ccncc1", "bond_dissociation_enthalpy_kcal_per_mol": 91.3}
{"bond": "C-H", "radicals_formed": "[CH2]P(C)c1ccccc1Cc1cn[nH]c1C#Cc1ccncc1 + [H] (hydrogen atom)", "bond_dissociation_enthalpy_kcal_per_mol": 97.4}
{"bond": "C-C", "radicals_formed": "[CH2]c1ccccc1P(C)C + C(#Cc1[c]cn[nH]1)c1ccncc1", "bond_dissociation_enthalpy_kcal_per_mol": 101.9}
{"bond": "N-H", "radicals_formed": "CP(C)c1ccccc1CC1=C(C#Cc2ccncc2)[N]N=C1 + [H] (hydrogen atom)", "bond_dissociation_enthalpy_kcal_per_mol": 103.1}
{"bond": "C-H", "radicals_formed": "CP(C)c1ccccc1Cc1cn[nH]c1C#Cc1c[c]ncc1 + [H] (hydrogen atom)", "bond_dissociation_enthalpy_kcal_per_mol": 107.4}
{"bond": "C-H", "radicals_formed": "CP(C)c1[c]cccc1Cc1cn[nH]c1C#Cc1ccncc1 + [H] (hydrogen atom)", "bond_dissociation_enthalpy_kcal_per_mol": 110.5}
{"bond": "C-H", "radicals_formed": "CP(C)c1c[c]ccc1Cc1cn[nH]c1C#Cc1ccncc1 + [H] (hydrogen atom)", "bond_dissociation_enthalpy_kcal_per_mol": 112.3}
{"bond": "C-H", "radicals_formed": "CP(C)c1ccc[c]c1Cc1cn[nH]c1C#Cc1ccncc1 + [H] (hydrogen atom)", "bond_dissociation_enthalpy_kcal_per_mol": 112.4}
{"bond": "C-H", "radicals_formed": "CP(C)c1cc[c]cc1Cc1cn[nH]c1C#Cc1ccncc1 + [H] (hydrogen atom)", "bond_dissociation_enthalpy_kcal_per_mol": 112.4}
{"bond": "C-H", "radicals_formed": "CP(C)c1ccccc1Cc1cn[nH]c1C#Cc1[c]cncc1 + [H] (hydrogen atom)", "bond_dissociation_enthalpy_kcal_per_mol": 114.5}
{"bond": "C-H", "radicals_formed": "CP(C)c1ccccc1Cc1[c]n[nH]c1C#Cc1ccncc1 + [H] (hydrogen atom)", "bond_dissociation_enthalpy_kcal_per_mol": 117.9}
{"bond": "C-C", "radicals_formed": "[C]#Cc1[nH]ncc1Cc1ccccc1P(C)C + [c]1ccncc1", "bond_dissociation_enthalpy_kcal_per_mol": 133.5}
{"bond": "C-C", "radicals_formed": "CP(C)c1ccccc1Cc1[c][nH]nc1 + [C]#Cc1ccncc1", "bond_dissociation_enthalpy_kcal_per_mol": 149.5}

**CP(C)c1cccnc1CNC1CCCC2CCC2S1**

{"bond": "C-P", "radicals_formed": "[CH3] (methyl radical) + C[P]c1cccnc1CNC1CCCC2CCC2S1", "bond_dissociation_enthalpy_kcal_per_mol": 72.5}
{"bond": "C-N", "radicals_formed": "[CH2]c1ncccc1P(C)C + [NH]C1CCCC2CCC2S1", "bond_dissociation_enthalpy_kcal_per_mol": 75.3}
{"bond": "C-H", "radicals_formed": "CP(C)c1cccnc1[CH]NC1CCCC2CCC2S1 + [H] (hydrogen atom)", "bond_dissociation_enthalpy_kcal_per_mol": 76.8}
{"bond": "C-N", "radicals_formed": "CP(C)c1cccnc1C[NH] + [CH]1CCCC2CCC2S1", "bond_dissociation_enthalpy_kcal_per_mol": 78.2}
{"bond": "C-P", "radicals_formed": "C[P]C + [c]1cccnc1CNC1CCCC2CCC2S1", "bond_dissociation_enthalpy_kcal_per_mol": 88.6}
{"bond": "C-H", "radicals_formed": "CP(C)c1cccnc1CN[C]1CCCC2CCC2S1 + [H] (hydrogen atom)", "bond_dissociation_enthalpy_kcal_per_mol": 90.8}
{"bond": "C-H", "radicals_formed": "CP(C)c1cccnc1CNC1CCCC2CC[C]2S1 + [H] (hydrogen atom)", "bond_dissociation_enthalpy_kcal_per_mol": 92.4}
{"bond": "C-C", "radicals_formed": "CP(C)c1[c]nccc1 + [CH2]NC1CCCC2CCC2S1", "bond_dissociation_enthalpy_kcal_per_mol": 93.1}
{"bond": "N-H", "radicals_formed": "CP(C)c1cccnc1C[N]C1CCCC2CCC2S1 + [H] (hydrogen atom)", "bond_dissociation_enthalpy_kcal_per_mol": 97.2}
{"bond": "C-H", "radicals_formed": "CP(C)c1cccnc1CNC1CCC[C]2CCC2S1 + [H] (hydrogen atom)", "bond_dissociation_enthalpy_kcal_per_mol": 97.4}
{"bond": "C-H", "radicals_formed": "CP(C)c1cccnc1CNC1[CH]CCC2CCC2S1 + [H] (hydrogen atom)", "bond_dissociation_enthalpy_kcal_per_mol": 98.0}
{"bond": "C-H", "radicals_formed": "CP(C)c1cccnc1CNC1C[CH]CC2CCC2S1 + [H] (hydrogen atom)", "bond_dissociation_enthalpy_kcal_per_mol": 98.6}
{"bond": "C-H", "radicals_formed": "[CH2]P(C)c1cccnc1CNC1CCCC2CCC2S1 + [H] (hydrogen atom)", "bond_dissociation_enthalpy_kcal_per_mol": 98.9}
{"bond": "C-H", "radicals_formed": "CP(C)c1cccnc1CNC1CC[CH]C2CCC2S1 + [H] (hydrogen atom)", "bond_dissociation_enthalpy_kcal_per_mol": 99.5}
{"bond": "C-H", "radicals_formed": "CP(C)c1cccnc1CNC1CCCC2[CH]CC2S1 + [H] (hydrogen atom)", "bond_dissociation_enthalpy_kcal_per_mol": 99.5}
{"bond": "C-H", "radicals_formed": "CP(C)c1cccnc1CNC1CCCC2C[CH]C2S1 + [H] (hydrogen atom)", "bond_dissociation_enthalpy_kcal_per_mol": 101.3}
{"bond": "C-H", "radicals_formed": "CP(C)c1cc[c]nc1CNC1CCCC2CCC2S1 + [H] (hydrogen atom)", "bond_dissociation_enthalpy_kcal_per_mol": 108.9}
{"bond": "C-H", "radicals_formed": "CP(C)c1[c]ccnc1CNC1CCCC2CCC2S1 + [H] (hydrogen atom)", "bond_dissociation_enthalpy_kcal_per_mol": 112.3}
{"bond": "C-H", "radicals_formed": "CP(C)c1c[c]cnc1CNC1CCCC2CCC2S1 + [H] (hydrogen atom)", "bond_dissociation_enthalpy_kcal_per_mol": 114.9}